Electron affinities of radicals, computed (gas phase, 298.15 K, ±3 kJ/mol):

radical: anion, electron affinity (kJ/mol)
FC(F)(F)c1c([S])cccc1-c1ccccc1: FC(F)(F)c1c([S-])cccc1-c1ccccc1, 270.0